## Isomers (computed, gas phase, 298.15 K, from a machine-learned potential, ±0.9 kJ/mol)

### C9H18N2O

isomer,enthalpy above the lowest of these (kJ/mol)
CN(C)[C@](O)(C1CCC1)[C@@H]1CN1,3.5
CN(C)[C@](O)(C1CCC1)[C@H]1CN1,0.0

### C9H8N2O

isomer,enthalpy above the lowest of these (kJ/mol)
N#Cc1ccc(C/C=N/O)cc1,0.0
N#Cc1ccc(C/C=N\O)cc1,1.5

### C12H15NO6S2

isomer,enthalpy above the lowest of these (kJ/mol)
CS(=O)(=O)C(=O)[C@H]1CC[C@H](NS(=O)(=O)c2ccccc2)O1,9.5
CS(=O)(=O)C(=O)[C@H]1CC[C@@H](NS(=O)(=O)c2ccccc2)O1,0.0

### C5H8BNO5

isomer,enthalpy above the lowest of these (kJ/mol)
NC(=O)COC(=O)/C=C\B(O)O,0.0
NC(=O)COC(=O)/C=C/B(O)O,16.2